Computed conformers (isolated molecules, atoms numbered as in the SMILES, hydrogens last, ±0.1 kcal/mol)

COC(=O)[C@H]1[C@@H](S)[C@H](C(C)C)Cc2nc(S)nnc2[C@@H]1NN

| conformer | shape | ΔE (kcal/mol) |
| --- | --- | --- |
| 1 | C1-O2-C3-O4 0°; O2-C3-C5-C6 93°; C5-C6-S7-H28 -49°; C6-C8-C9-C10 -58°; N14-C15-S16-H39 180° | 0.00 |
| 2 | C1-O2-C3-O4 -1°; O2-C3-C5-C6 93°; C5-C6-S7-H28 -49°; C6-C8-C9-C10 -57°; N14-C15-S16-H39 0° | 0.50 |
| 3 | C1-O2-C3-O4 2°; O2-C3-C5-C6 -86°; C5-C6-S7-H28 -52°; C6-C8-C9-C10 172°; N14-C15-S16-H39 180° | 1.49 |
| 4 | C1-O2-C3-O4 -1°; O2-C3-C5-C6 106°; C5-C6-S7-H28 163°; C6-C8-C9-C10 174°; N14-C15-S16-H39 180° | 2.41 |
| 5 | C1-O2-C3-O4 1°; O2-C3-C5-C6 121°; C5-C6-S7-H28 -42°; C6-C8-C9-C10 -63°; N14-C15-S16-H39 -180° | 2.84 |

O=C(C[C@H]1CCCCN[C@@H]1S(=O)(=O)c1cocn1)C1CCCC1

| conformer | shape | ΔE (kcal/mol) |
| --- | --- | --- |
| 1 | O1-C2-C3-C4 8°; C2-C3-C4-C5 -70°; N9-C10-S11-O12 -57°; C10-S11-C14-C15 -121°; O1-C2-C19-C20 -93° | 0.00 |
| 2 | O1-C2-C3-C4 0°; C2-C3-C4-C5 -67°; N9-C10-S11-O12 168°; C10-S11-C14-C15 104°; O1-C2-C19-C20 -103°; hydrogen bond N9-H···O13 2.16 Å | 0.23 |
| 3 | O1-C2-C3-C4 6°; C2-C3-C4-C5 80°; N9-C10-S11-O12 -81°; C10-S11-C14-C15 116°; O1-C2-C19-C20 -9° | 1.50 |
| 4 | O1-C2-C3-C4 -105°; C2-C3-C4-C5 79°; N9-C10-S11-O12 -52°; C10-S11-C14-C15 -122°; O1-C2-C19-C20 -65° | 2.20 |
| 5 | O1-C2-C3-C4 6°; C2-C3-C4-C5 -66°; N9-C10-S11-O12 -88°; C10-S11-C14-C15 -101°; O1-C2-C19-C20 -86° | 2.48 |

[SiH3][P@H]Cc1ccccc1

| conformer | shape | ΔE (kcal/mol) |
| --- | --- | --- |
| 1 | Si1-P2-C3-C4 -40°; P2-C3-C4-C5 -77° | 0.00 |
| 2 | Si1-P2-C3-C4 67°; P2-C3-C4-C5 71° | 0.25 |
| 3 | Si1-P2-C3-C4 -168°; P2-C3-C4-C5 -85° | 0.82 |